Computed bond dissociation enthalpies (isolated molecules, 298.15 K, from a machine-learned potential, ±0.5 kcal/mol)

**c1nnnc2c1OCC2**

bond,radicals formed,bond dissociation enthalpy (kcal/mol)
C-H,[CH]1COc2cnnnc21 + hydrogen atom ([H]),87.9
C-H,[CH]1Cc2nnncc2O1 + hydrogen atom ([H]),96.1
C-H,[c]1nnnc2c1OCC2 + hydrogen atom ([H]),108.4

**COC(=O)CC(=O)OC**

bond,radicals formed,bond dissociation enthalpy (kcal/mol)
C-C,CO[C]=O + [CH2]C(=O)OC,87.3
C-O,methyl radical ([CH3]) + COC(=O)CC([O])=O,88.9
C-H,COC(=O)[CH]C(=O)OC + hydrogen atom ([H]),96.6
C-H,[CH2]OC(=O)CC(=O)OC + hydrogen atom ([H]),99.9
C-O,methoxy radical (C[O]) + COC(=O)C[C]=O,100.4

**CCC(Br)C1CO1**

bond,radicals formed,bond dissociation enthalpy (kcal/mol)
C-Br,CC[CH]C1CO1 + bromine atom ([Br]),69.6
C-C,ethyl radical ([CH2]C) + Br[CH]C1CO1,88.3
C-C,methyl radical ([CH3]) + [CH2]C(Br)C1CO1,89.4
C-C,CC[CH]Br + [CH]1CO1,95.8
C-H,CC[C](Br)C1CO1 + hydrogen atom ([H]),96.8
C-H,C[CH]C(Br)C1CO1 + hydrogen atom ([H]),97.2
C-H,CCC(Br)[C]1CO1 + hydrogen atom ([H]),101.3
C-H,[CH2]CC(Br)C1CO1 + hydrogen atom ([H]),102.3
C-H,CCC(Br)C1[CH]O1 + hydrogen atom ([H]),104.3